Calculated enthalpies of isomers (gas phase, 298.15 K):

C4H3F4NO2 (±2 kJ/mol)

isomer	enthalpy above the lowest of these (kJ/mol)
O=C(CF)O/N=C/C(F)(F)F	135
O=C(CF)/N=C/OC(F)(F)F	0

C15H30BF2NO3Si (±1.4 kJ/mol)

isomer	enthalpy above the lowest of these (kJ/mol)
C[Si](C)(C)[C@@]12CCCC[C@H](C(F)F)C[C@@H]1OC[C@@H](B(O)O)CN2	41
C[Si](C)(C)[C@@]12CCCC[C@@H](C(F)F)C[C@H]1OC[C@@H](B(O)O)CN2	21
C[Si](C)(C)[C@@]12CCCC[C@@H](C(F)F)C[C@H]1OC[C@H](B(O)O)CN2	7
C[Si](C)(C)[C@@]12CCCC[C@@H](C(F)F)C[C@@H]1OC[C@H](B(O)O)CN2	0

C7H8O4 (±2 kJ/mol)

isomer	enthalpy above the lowest of these (kJ/mol)
O=CCOC(=O)/C=C/[C@@H]1CO1	192
O=C(O)CC(=O)/C=C/[C@@H]1CO1	126
COC(=O)/C=C\C(C=O)C=O	103
COC(=O)[C@@H](C=O)/C=C/C=O	103
O=C/C=C/C(=O)CCC(=O)O	18
CC(=O)/C=C/C(=O)CC(=O)O	10
COC(=O)/C=C/C=C/C(=O)O	10
CC(=O)O/C=C/C=C/C(=O)O	0

C14H28N4Si (±1.2 kJ/mol)

isomer	enthalpy above the lowest of these (kJ/mol)
CC/C=C(/[C@@H](CC)[Si](C)(C)c1nnn[nH]1)C(C)(C)C	13
CC/C=C(\[C@@H](CC)[Si](C)(C)c1nnn[nH]1)C(C)(C)C	0

C10H14N4OS2 (±1.1 kJ/mol)

isomer	enthalpy above the lowest of these (kJ/mol)
O=C(Cc1nnn[nH]1)[C@@]12CCCC[C@H]1SCS2	15
O=C(Cc1nnn[nH]1)[C@@]12CCCC[C@@H]1SCS2	0

C8H12BNO (±2 kJ/mol)

isomer	enthalpy above the lowest of these (kJ/mol)
COCBCc1ccncc1	203
COCBc1ccc(N)cc1	150
Nc1ccc(BCCO)cc1	104
COc1ccc(CBN)cc1	0

C10H10N2O3S (±3 kJ/mol)

isomer	enthalpy above the lowest of these (kJ/mol)
CS(=O)(=O)c1cc(-c2ccc(N)cc2)no1	199
N#Cc1ccccc1S(=O)(=O)[C@@H]1CNCO1	149
CC(=O)c1ccc2nc(S(C)(=O)=O)[nH]c2c1	29
CC(=O)c1nc2ccc(S(C)(=O)=O)cc2[nH]1	0

C9H14F3N (±1 kJ/mol)

isomer	enthalpy above the lowest of these (kJ/mol)
FC(F)(F)[C@@H]1CN[C@@H]2CCC[C@@H]2C1	13
FC(F)(F)[C@@H]1CN[C@@H]2CCC[C@H]2C1	12
FC(F)(F)[C@@H]1CN[C@H]2CCC[C@@H]2C1	4
FC(F)(F)[C@@H]1CN[C@H]2CCC[C@H]2C1	0